**Tautomeric equilibria, calculated (gas phase, 298.15 K, ±0.3 to 1 kcal/mol)**

{"tautomer_a": "CCC1CC(Cl)OC1=O", "tautomer_b": "CCC1=C(O)OC(Cl)C1", "delta_h_a_to_b_kcal_per_mol": 23.4, "delta_g_a_to_b_kcal_per_mol": 22.6}
{"tautomer_a": "C#CC(C)(C)CC(=O)O", "tautomer_b": "C#CC(C)(C)C=C(O)O", "delta_h_a_to_b_kcal_per_mol": 23.3, "delta_g_a_to_b_kcal_per_mol": 23.4}
{"tautomer_a": "NCC1CCC1=O", "tautomer_b": "NCC1=C(O)CC1", "delta_h_a_to_b_kcal_per_mol": 11.8, "delta_g_a_to_b_kcal_per_mol": 12.1}
{"tautomer_a": "NCC1CCC1=O", "tautomer_b": "NCC1CC=C1O", "delta_h_a_to_b_kcal_per_mol": 13.0, "delta_g_a_to_b_kcal_per_mol": 13.6}
{"tautomer_a": "CC(C)C(CC=O)C1(F)CCC1C(=O)Nc1coc([N+](=O)[O-])n1", "tautomer_b": "CC(C)C(CC=O)C1(F)CCC1=C(O)Nc1coc([N+](=O)[O-])n1", "delta_h_a_to_b_kcal_per_mol": 24.2, "delta_g_a_to_b_kcal_per_mol": 24.2}
{"tautomer_a": "CC(C)C(CC=O)C1(F)CCC1C(=O)Nc1coc([N+](=O)[O-])n1", "tautomer_b": "CC(C)C(C=CO)C1(F)CCC1=C(O)Nc1coc([N+](=O)[O-])n1", "delta_h_a_to_b_kcal_per_mol": 32.7, "delta_g_a_to_b_kcal_per_mol": 31.8}
{"tautomer_a": "CC(C)C(CC=O)C1(F)CCC1C(=O)Nc1coc([N+](=O)[O-])n1", "tautomer_b": "CC(C)C(CC=O)C1(F)CCC1C(O)=Nc1coc([N+](=O)[O-])n1", "delta_h_a_to_b_kcal_per_mol": 10.4, "delta_g_a_to_b_kcal_per_mol": 10.8}
{"tautomer_a": "CC(C)C(CC=O)C1(F)CCC1C(=O)Nc1coc([N+](=O)[O-])n1", "tautomer_b": "CC(C)C(C=CO)C1(F)CCC1C(=O)Nc1coc([N+](=O)[O-])n1", "delta_h_a_to_b_kcal_per_mol": 7.9, "delta_g_a_to_b_kcal_per_mol": 7.6}
{"tautomer_a": "NC(=O)c1cocc1Cc1ccccc1", "tautomer_b": "N=C(O)c1cocc1Cc1ccccc1", "delta_h_a_to_b_kcal_per_mol": 11.6, "delta_g_a_to_b_kcal_per_mol": 11.7}
{"tautomer_a": "C=CC(NC=CC#N)NC(C)=O", "tautomer_b": "C=CC(N=CCC#N)N=C(C)O", "delta_h_a_to_b_kcal_per_mol": 16.7, "delta_g_a_to_b_kcal_per_mol": 17.3}
{"tautomer_a": "C=CC(NC=CC#N)NC(C)=O", "tautomer_b": "C=CC(NC=CC#N)NC(=C)O", "delta_h_a_to_b_kcal_per_mol": 26.5, "delta_g_a_to_b_kcal_per_mol": 27.0}
{"tautomer_a": "C=CC(NC=CC#N)NC(C)=O", "tautomer_b": "C=CC(N=C(C)O)NC=CC#N", "delta_h_a_to_b_kcal_per_mol": 13.5, "delta_g_a_to_b_kcal_per_mol": 14.0}
{"tautomer_a": "C=CC(NC=CC#N)NC(C)=O", "tautomer_b": "C=CC(N=CCC#N)NC(=C)O", "delta_h_a_to_b_kcal_per_mol": 29.2, "delta_g_a_to_b_kcal_per_mol": 29.5}
{"tautomer_a": "COC(=O)N(C)c1cnn[nH]1", "tautomer_b": "COC(=O)N(C)c1c[nH]nn1", "delta_h_a_to_b_kcal_per_mol": -0.6, "delta_g_a_to_b_kcal_per_mol": -1.1}
{"tautomer_a": "COC(=O)N(C)c1cnn[nH]1", "tautomer_b": "COC(=O)N(C)c1cn[nH]n1", "delta_h_a_to_b_kcal_per_mol": -3.1, "delta_g_a_to_b_kcal_per_mol": -3.4}